Effects of one substituent (calculated, isolated molecules, 298.15 K, ±2 kJ/mol)

Bond dissociation enthalpy:

substituent: molecule; product; bond dissociation enthalpy (kJ/mol)
- dimethylphosphino: CP(C)C(N)(O)CC(=O)O; CP(C)C([NH])(O)CC(=O)O + [H]; 410.7
- H: NC(O)CC(=O)O; [NH]C(O)CC(=O)O + [H]; 429.9
- 4-chlorophenyl: NC(O)(CC(=O)O)c1ccc(Cl)cc1; [NH]C(O)(CC(=O)O)c1ccc(Cl)cc1 + [H]; 432.4
- methyl: CC(N)(O)CC(=O)O; CC([NH])(O)CC(=O)O + [H]; 433.8
- allyl: C=CCC(N)(O)CC(=O)O; C=CCC([NH])(O)CC(=O)O + [H]; 435.0
- cyanomethyl: N#CCC(N)(O)CC(=O)O; N#CCC([NH])(O)CC(=O)O + [H]; 436.7
- nitro: NC(O)(CC(=O)O)[N+](=O)[O-]; [NH]C(O)(CC(=O)O)[N+](=O)[O-] + [H]; 446.0

- aminomethyl: NCc1ccc(C(=O)O)cc1; NCc1c[c]c(C(=O)O)cc1 + [H]; 474.9
- tert-butyl: CC(C)(C)c1ccc(C(=O)O)cc1; CC(C)(C)c1c[c]c(C(=O)O)cc1 + [H]; 475.0
- methylthio: CSc1ccc(C(=O)O)cc1; CSc1c[c]c(C(=O)O)cc1 + [H]; 475.5
- cyclopropyl: O=C(O)c1ccc(C2CC2)cc1; O=C(O)c1[c]cc(C2CC2)cc1 + [H]; 475.6
- H: O=C(O)c1ccccc1 (benzoic acid); O=C(O)c1[c]cccc1 + [H]; 476.2
- acetyl: CC(=O)c1ccc(C(=O)O)cc1; CC(=O)c1c[c]c(C(=O)O)cc1 + [H]; 476.5
- chloro: O=C(O)c1ccc(Cl)cc1; O=C(O)c1[c]cc(Cl)cc1 + [H]; 477.3
- fluoro: O=C(O)c1ccc(F)cc1; O=C(O)c1[c]cc(F)cc1 + [H]; 477.7

Oxidation of the sulfur atom with hydrogen peroxide with OO:

substituent: molecule; product; reaction enthalpy (kJ/mol)
- trimethylsilyl: CC(=O)CSC[Si](C)(C)C; CC(=O)CS(=O)C[Si](C)(C)C + O; -223.0
- ethynyl: C#CCSCC(C)=O; C#CCS(=O)CC(C)=O + O; -217.8
- phenyl: CC(=O)CSCc1ccccc1; CC(=O)CS(=O)Cc1ccccc1 + O; -217.7
- ethyl: CCCSCC(C)=O; CCCS(=O)CC(C)=O + O; -215.7
- hydroxymethyl: CC(=O)CSCCO; CC(=O)CS(=O)CCO + O; -214.6
- tert-butyl: CC(=O)CSCC(C)(C)C; CC(=O)CS(=O)CC(C)(C)C + O; -212.6
- cyano: CC(=O)CSCC#N; CC(=O)CS(=O)CC#N + O; -211.8
- trifluoromethyl: CC(=O)CSCC(F)(F)F; CC(=O)CS(=O)CC(F)(F)F + O; -202.1